## Reaction energies (calculated, gas phase, 298.15 K, from a machine-learned potential, ±0.7 kcal/mol)

| reaction | type | heat of reaction (kcal/mol) |
| --- | --- | --- |
| Oc1ccc(C(F)F)nn1 + O[N+](=O)[O-] ⇌ O=[N+]([O-])c1cc(O)nnc1C(F)F + O | nitration of the aromatic ring with nitric acid | -18.4 |
| Oc1ccc(C(F)F)nn1 + ClCl ⇌ Oc1nnc(C(F)F)cc1Cl + Cl | chlorination of the aromatic ring | -26.1 |
| Oc1ccc(C(F)F)nn1 + ClCl ⇌ Oc1cc(Cl)c(C(F)F)nn1 + Cl | chlorination of the aromatic ring | -25.4 |
| Oc1ccc(C(F)F)nn1 + C ⇌ Cc1ccc(O)nn1 + FCF | exchange of groups with methane | 4.6 |
| Oc1ccc(C(F)F)nn1 + ClCl ⇌ Oc1ccc(C(F)(F)Cl)nn1 + Cl | chlorination of a saturated carbon | -26.5 |
| Oc1ccc(C(F)F)nn1 + O[N+](=O)[O-] ⇌ O=[N+]([O-])c1cc(C(F)F)nnc1O + O | nitration of the aromatic ring with nitric acid | -21.6 |